## Computed conformers (isolated molecules, atoms numbered as in the SMILES, hydrogens last, ±0.004 eV)

### C[S@](=O)N1C=CCC1

| conformer | shape | relative energy (eV) |
| --- | --- | --- |
| 1 | C1-S2-N4-C5 -166° | 0.000 |
| 2 | C1-S2-N4-C5 163° | 0.172 |

### C[C@H](CCC(F)(F)F)C(=O)N=[N+]=[N-]

| conformer | shape | relative energy (eV) |
| --- | --- | --- |
| 1 | C1-C2-C3-C4 175°; C2-C3-C4-C5 -176°; C3-C4-C5-F6 -60°; C1-C2-C9-O10 101°; C2-C9-N11-N12 177° | 0.000 |
| 2 | C1-C2-C3-C4 -180°; C2-C3-C4-C5 -60°; C3-C4-C5-F6 72°; C1-C2-C9-O10 102°; C2-C9-N11-N12 177° | 0.005 |
| 3 | C1-C2-C3-C4 -60°; C2-C3-C4-C5 -175°; C3-C4-C5-F6 61°; C1-C2-C9-O10 17°; C2-C9-N11-N12 -177° | 0.029 |
| 4 | C1-C2-C3-C4 -55°; C2-C3-C4-C5 -180°; C3-C4-C5-F6 59°; C1-C2-C9-O10 123°; C2-C9-N11-N12 -180° | 0.043 |

### CC(C)[C@H](C)c1nnc(S(=O)(=O)[C@H]2CCCCN2)[nH]1

| conformer | shape | relative energy (eV) |
| --- | --- | --- |
| 1 | C1-C2-C4-C5 -59°; C2-C4-C6-N7 69°; N8-C9-S10-O11 166°; C9-S10-C13-C14 172°; S10 on C13 axial; hydrogen bond N18-H···N8 2.28 Å | 0.000 |
| 2 | C1-C2-C4-C5 61°; C2-C4-C6-N7 -56°; N8-C9-S10-O11 -63°; C9-S10-C13-C14 172°; S10 on C13 axial; hydrogen bond N18-H···N8 2.29 Å | 0.018 |
| 3 | C1-C2-C4-C5 -164°; C2-C4-C6-N7 -87°; N8-C9-S10-O11 -156°; C9-S10-C13-C14 -180°; S10 on C13 axial | 0.032 |
| 4 | C1-C2-C4-C5 180°; C2-C4-C6-N7 -117°; N8-C9-S10-O11 -173°; C9-S10-C13-C14 74°; S10 on C13 axial | 0.041 |
| 5 | C1-C2-C4-C5 63°; C2-C4-C6-N7 121°; N8-C9-S10-O11 -176°; C9-S10-C13-C14 172°; S10 on C13 equatorial | 0.066 |

### CC(C)[C@H](C)c1nnc(S(=O)(=O)[C@@H]2CCCCN2)[nH]1

| conformer | shape | relative energy (eV) |
| --- | --- | --- |
| 1 | C1-C2-C4-C5 66°; C2-C4-C6-N7 -95°; N8-C9-S10-O11 -166°; C9-S10-C13-C14 -172°; S10 on C13 axial; hydrogen bond N18-H···N8 2.27 Å | 0.000 |
| 2 | C1-C2-C4-C5 178°; C2-C4-C6-N7 -123°; N8-C9-S10-O11 176°; C9-S10-C13-C14 -172°; S10 on C13 equatorial | 0.047 |
| 3 | C1-C2-C4-C5 58°; C2-C4-C6-N7 85°; N8-C9-S10-O11 -56°; C9-S10-C13-C14 -75°; S10 on C13 axial | 0.048 |
| 4 | C1-C2-C4-C5 -64°; C2-C4-C6-N7 -62°; N8-C9-S10-O11 -74°; C9-S10-C13-C14 179°; S10 on C13 axial | 0.053 |
| 5 | C1-C2-C4-C5 180°; C2-C4-C6-N7 -116°; N8-C9-S10-O11 -110°; C9-S10-C13-C14 -79°; S10 on C13 axial | 0.095 |